Distorted molecules: computed positions (Å), relaxed positions (Å), forces (eV/Å, ±0.009) and work on the way back, half of force times distance (eV); atoms in the order of the SMILES, hydrogens last

## CS(=O)(=O)C/C(O)=C\B(O)O

atom,x (Å),y (Å),z (Å),x0 (Å),y0 (Å),z0 (Å),Fx (eV/Å),Fy (eV/Å),Fz (eV/Å),work (eV)
C1,0.426,1.188,1.897,0.426,1.188,1.897,0.017,0.009,0.001,0.000
S2,0.793,2.000,0.378,0.793,2.000,0.378,-0.069,-0.028,-0.054,0.000
O3,-0.246,2.971,0.121,-0.246,2.971,0.121,0.015,0.011,0.022,0.000
O4,2.159,2.422,0.396,2.159,2.422,0.396,0.054,0.020,0.017,0.000
C5,0.611,0.723,-0.844,0.611,0.723,-0.844,0.011,0.104,-0.055,0.000
C6,-0.791,0.193,-0.935,-0.791,0.193,-0.935,0.029,-0.170,0.041,0.000
O7,-1.736,1.098,-1.273,-1.736,1.098,-1.273,-0.034,0.102,-0.030,0.000
C8,-1.128,-1.098,-0.764,-1.128,-1.098,-0.764,-0.602,-0.009,-0.192,0.000
B9,-0.204,-2.273,-0.374,-0.204,-2.273,-0.374,-2.659,0.669,-0.958,0.000
O10,-0.637,-3.570,-0.405,-0.637,-3.570,-0.405,0.507,-0.081,0.175,0.000
O11,0.996,-1.905,0.018,1.082,-2.073,0.056,4.731,-5.367,1.989,0.692
H12,-0.596,0.822,1.867,-0.596,0.822,1.867,-0.008,-0.004,-0.001,0.000
H13,0.547,1.940,2.673,0.547,1.940,2.673,-0.008,-0.001,0.001,0.000
H14,1.133,0.374,2.034,1.133,0.374,2.034,-0.001,0.000,0.003,0.000
H15,0.888,1.228,-1.773,0.888,1.228,-1.773,-0.008,0.023,0.006,0.000
H16,1.328,-0.058,-0.618,1.328,-0.058,-0.618,-0.034,0.147,-0.055,0.000
H17,-1.420,1.985,-1.037,-1.420,1.985,-1.037,-0.021,-0.018,-0.003,0.000
H18,-2.185,-1.299,-0.916,-2.185,-1.299,-0.916,-0.046,0.087,-0.029,0.000
H19,-1.532,-3.665,-0.728,-1.532,-3.665,-0.728,0.020,0.049,-0.002,0.000
H20,1.512,-2.910,0.246,1.512,-2.910,0.246,-1.892,4.455,-0.874,0.000

Sum of the work: 0.692 eV. Energy above the relaxed shape: 0.822 eV

## C=CCOC/C=C\Cc1ccccc1

atom,x (Å),y (Å),z (Å),x0 (Å),y0 (Å),z0 (Å),Fx (eV/Å),Fy (eV/Å),Fz (eV/Å),work (eV)
C1,-1.742,1.586,0.758,-1.726,1.670,0.744,2.843,4.611,1.245,0.208
C2,-2.776,0.940,0.369,-2.753,0.915,0.354,-2.347,-3.116,-0.501,0.016
C3,-2.728,-0.071,-0.737,-2.690,-0.051,-0.789,2.666,1.559,-1.757,0.112
O4,-3.113,-1.336,-0.445,-3.109,-1.355,-0.413,-0.188,-2.070,1.304,0.040
C5,-2.138,-2.033,0.383,-2.171,-2.018,0.427,-4.397,1.574,4.872,0.192
C6,-1.045,-2.458,-0.334,-0.976,-2.487,-0.346,6.719,-0.916,-3.024,0.263
C7,0.298,-2.093,-0.235,0.295,-2.119,-0.163,-4.551,1.817,4.094,0.131
C8,0.792,-1.121,0.901,0.818,-1.151,0.853,2.208,-1.394,-4.101,0.148
C9,1.622,0.015,0.288,1.616,-0.012,0.257,0.545,-0.182,0.088,-0.001
C10,1.512,0.353,-1.092,1.462,0.383,-1.070,-0.071,0.769,1.517,0.030
C11,2.154,1.481,-1.586,2.173,1.468,-1.577,0.455,-0.186,-0.466,0.003
C12,3.010,2.204,-0.756,3.047,2.175,-0.762,-0.515,-0.799,-0.486,0.004
C13,3.213,1.801,0.533,3.209,1.789,0.566,0.034,-0.909,2.666,0.049
C14,2.557,0.680,1.130,2.501,0.703,1.066,-1.462,0.991,-4.206,0.187
H15,-0.815,1.637,0.126,-0.765,1.612,0.246,-0.791,-0.331,0.924,0.040
H16,-1.873,2.438,1.536,-1.821,2.373,1.559,0.523,-1.767,-1.168,0.058
H17,-3.704,0.911,0.932,-3.706,0.980,0.866,-0.019,0.343,-0.030,0.013
H18,-1.688,-0.087,-1.258,-1.679,-0.072,-1.208,-1.116,0.232,1.099,0.024
H19,-3.337,0.261,-1.537,-3.381,0.251,-1.576,-1.045,0.325,-0.752,0.036
H20,-1.890,-1.312,1.375,-1.890,-1.374,1.262,-0.526,-1.967,-2.636,0.210
H21,-2.718,-2.954,0.783,-2.709,-2.875,0.830,0.812,1.591,-0.498,0.055
H22,-1.152,-3.168,-1.161,-1.199,-3.193,-1.138,-0.702,0.134,0.314,0.018
H23,0.979,-2.545,-0.822,1.045,-2.553,-0.815,2.207,-1.321,-1.957,0.071
H24,-0.031,-0.763,1.380,0.000,-0.730,1.440,-2.086,1.073,1.601,0.033
H25,1.461,-1.656,1.550,1.461,-1.684,1.558,0.026,-0.349,0.565,0.007
H26,0.805,-0.151,-1.707,0.782,-0.159,-1.714,-0.318,-0.502,-0.346,0.007
H27,2.077,1.766,-2.644,2.042,1.760,-2.610,-0.167,-0.174,0.572,0.013
H28,3.539,3.022,-1.161,3.600,3.017,-1.154,0.463,0.861,-0.198,0.011
H29,3.850,2.357,1.211,3.888,2.330,1.210,0.204,0.167,-0.320,0.002
H30,2.573,0.364,2.121,2.633,0.405,2.099,0.595,-0.068,1.582,-0.001

Sum of the work: 1.979 eV. Energy above the relaxed shape: 1.989 eV

## COC(=O)COC(=S)COC(F)(F)F

atom,x (Å),y (Å),z (Å),x0 (Å),y0 (Å),z0 (Å),Fx (eV/Å),Fy (eV/Å),Fz (eV/Å),work (eV)
C1,1.157,-1.072,-3.950,1.140,-1.096,-3.948,-0.925,-1.008,-0.596,0.019
O2,0.394,-0.239,-3.136,0.369,-0.215,-3.118,-1.277,1.525,1.129,0.044
C3,0.693,-0.233,-1.814,0.713,-0.230,-1.828,0.549,-0.596,-1.721,0.017
O4,1.583,-0.899,-1.380,1.590,-0.895,-1.352,0.247,-0.109,0.817,0.012
C5,-0.169,0.746,-1.090,-0.147,0.757,-1.066,2.312,2.039,1.017,0.049
O6,0.057,0.650,0.336,0.055,0.626,0.330,-0.570,-0.657,-1.017,0.012
C7,-0.492,-0.430,0.915,-0.486,-0.427,0.928,0.702,1.266,0.732,0.009
S8,-1.394,-1.590,0.259,-1.402,-1.580,0.246,-0.131,-0.206,-0.227,0.001
C9,-0.076,-0.430,2.379,-0.075,-0.486,2.382,1.144,-1.905,-0.439,0.053
O10,0.177,0.828,2.962,0.161,0.795,2.965,-0.249,-0.239,0.061,0.006
C11,-0.921,1.421,3.442,-0.936,1.416,3.423,-1.459,-0.571,-1.006,0.022
F12,-1.901,1.538,2.458,-1.880,1.547,2.484,1.064,-0.079,1.145,0.026
F13,-0.589,2.596,3.850,-0.588,2.616,3.841,0.062,1.067,0.354,0.009
F14,-1.518,0.762,4.457,-1.502,0.761,4.442,0.431,0.128,-0.532,0.007
H15,1.018,-2.084,-3.609,1.012,-2.123,-3.616,0.171,-0.513,-0.009,0.010
H16,0.747,-0.981,-4.957,0.753,-0.963,-4.950,0.200,0.118,0.188,0.002
H17,2.176,-0.822,-3.903,2.192,-0.830,-3.900,1.330,0.338,-0.061,0.009
H18,0.199,1.804,-1.349,0.161,1.769,-1.315,-0.780,-1.591,0.252,0.047
H19,-1.175,0.585,-1.314,-1.193,0.610,-1.325,-1.590,-0.027,-0.426,0.016
H20,-0.821,-1.010,2.913,-0.817,-1.046,2.944,-0.059,0.106,0.310,0.003
H21,0.899,-1.022,2.419,0.880,-1.004,2.434,-1.173,0.913,0.028,0.020

Sum of the work: 0.393 eV. Energy above the relaxed shape: 0.396 eV

## N#CC/C=C(/O)CC(F)F

atom,x (Å),y (Å),z (Å),x0 (Å),y0 (Å),z0 (Å),Fx (eV/Å),Fy (eV/Å),Fz (eV/Å),work (eV)
N1,3.766,0.107,-1.465,3.766,0.107,-1.465,-0.073,-0.033,0.024,0.000
C2,2.779,-0.338,-1.059,2.779,-0.338,-1.059,0.080,0.036,-0.028,0.000
C3,1.515,-0.891,-0.559,1.515,-0.891,-0.559,0.018,-0.011,-0.008,0.000
C4,0.326,-0.251,-1.216,0.326,-0.251,-1.216,0.010,0.008,0.047,0.000
C5,-0.587,0.489,-0.584,-0.587,0.489,-0.584,0.023,-0.086,-0.212,0.000
O6,-1.689,1.005,-1.206,-1.689,1.005,-1.206,-0.116,-0.934,-3.260,0.000
C7,-0.602,0.853,0.866,-0.602,0.853,0.866,-0.050,0.025,0.004,0.000
C8,-1.476,-0.083,1.665,-1.476,-0.083,1.665,0.022,-0.012,-0.010,0.000
F9,-1.549,0.350,2.948,-1.549,0.350,2.948,-0.005,0.009,0.019,0.000
F10,-0.911,-1.322,1.697,-0.911,-1.322,1.697,-0.003,-0.002,0.002,0.000
H11,1.522,-1.964,-0.752,1.522,-1.964,-0.752,-0.001,0.000,0.003,0.000
H12,1.489,-0.773,0.522,1.489,-0.773,0.522,-0.005,0.000,0.002,0.000
H13,0.215,-0.420,-2.281,0.215,-0.420,-2.281,-0.004,0.006,0.011,0.000
H14,-1.697,0.697,-2.218,-1.696,0.725,-2.125,0.108,0.987,3.413,0.173
H15,0.393,0.839,1.304,0.393,0.839,1.304,-0.001,0.003,-0.007,0.000
H16,-1.008,1.859,0.965,-1.008,1.859,0.965,0.006,0.001,0.009,0.000
H17,-2.487,-0.185,1.277,-2.487,-0.185,1.277,-0.012,0.003,-0.009,0.000

Sum of the work: 0.173 eV. Energy above the relaxed shape: 0.193 eV